Calculated positions (Å) and forces (eV/Å, ±0.009), distorted molecules. Atoms in the order of the SMILES, hydrogens last

**COCC/C(CO)=N/O**

Energy above the relaxed shape: 0.937 eV

20
positions, forces
C -0.212 -1.959 1.976 -5.610 0.293 -2.345
O -0.111 -0.742 1.397 0.701 2.551 -1.423
C 1.100 -0.631 0.654 -0.729 -0.574 -0.600
C 1.232 0.664 -0.073 -0.423 1.341 -0.167
C 0.079 0.847 -1.049 3.233 -0.141 -3.035
C -1.265 1.259 -0.665 -0.425 1.906 0.414
O -1.299 1.641 0.706 -0.624 0.630 -0.722
N 0.475 0.722 -2.323 -1.836 -0.031 2.385
O -0.695 0.866 -3.137 0.011 0.203 0.973
H 0.466 -2.121 2.625 5.116 -1.250 4.498
H -0.271 -2.737 1.266 0.104 -1.103 -0.976
H -1.160 -1.932 2.501 -0.257 -0.282 0.184
H 1.093 -1.406 -0.107 0.127 -0.458 -0.030
H 1.914 -0.784 1.313 1.011 -0.205 0.719
H 1.256 1.496 0.665 0.007 -0.396 -0.628
H 2.158 0.673 -0.692 -0.562 -0.119 0.625
H -1.960 0.484 -0.944 -0.596 -0.198 0.049
H -1.503 2.207 -1.256 0.081 -1.345 0.690
H -1.150 0.878 1.252 0.174 -0.703 0.176
H -0.381 0.721 -4.013 0.498 -0.120 -0.787

**O=NOc1ccc(S)o1**

Energy above the relaxed shape: 0.125 eV

12
positions, forces
O 3.980 -0.310 -0.268 -0.969 0.344 0.265
N 2.936 0.091 0.018 0.838 -0.431 -0.279
O 1.859 -1.013 -0.269 0.181 0.188 -0.413
C 0.648 -0.529 0.009 -0.387 -0.115 1.454
C -0.108 -0.685 1.138 -1.745 1.430 -1.372
C -1.351 0.071 0.828 1.525 -0.587 -0.345
C -1.176 0.620 -0.417 -0.327 -0.497 1.098
S -2.189 1.668 -1.373 0.175 0.055 0.234
O 0.041 0.269 -0.892 0.829 -0.017 -1.055
H 0.113 -1.218 2.032 0.199 -0.277 0.215
H -2.239 0.158 1.408 -0.268 0.039 0.338
H -2.529 0.761 -2.288 -0.053 -0.132 -0.141

**CSCC(=O)SCc1ccc(F)cc1**

Energy above the relaxed shape: 0.855 eV

25
positions, forces
C -0.548 0.644 2.583 -0.022 0.001 0.011
S -1.703 1.902 2.011 0.015 0.000 -0.012
C -2.919 0.857 1.175 -0.010 -0.004 -0.002
C -2.254 0.012 0.117 -0.013 -0.009 0.049
O -1.936 -1.137 0.311 0.020 -0.006 -0.022
S -1.917 0.868 -1.397 0.031 0.007 -0.021
C -0.808 -0.356 -2.150 -0.039 -0.013 0.035
C 0.540 -0.382 -1.489 -0.014 0.000 0.008
C 1.404 0.708 -1.597 -0.050 -0.076 0.019
C 2.644 0.703 -0.973 0.799 0.073 0.363
C 3.004 -0.412 -0.235 2.824 -0.023 1.435
F 4.440 -0.426 0.497 -4.358 0.042 -2.216
C 2.176 -1.510 -0.103 0.782 -0.085 0.433
C 0.936 -1.485 -0.736 -0.012 0.081 -0.053
H 0.184 1.165 3.195 0.016 0.009 0.007
H -0.041 0.161 1.751 0.007 -0.006 -0.007
H -1.058 -0.101 3.190 -0.004 -0.005 -0.002
H -3.644 1.541 0.735 -0.007 0.007 -0.004
H -3.411 0.195 1.884 -0.001 0.000 -0.006
H -0.737 -0.057 -3.194 0.016 0.007 -0.019
H -1.295 -1.326 -2.094 0.017 0.006 0.000
H 1.100 1.578 -2.165 0.045 -0.007 0.023
H 3.323 1.539 -1.048 -0.041 -0.007 -0.018
H 2.496 -2.357 0.485 -0.040 0.002 -0.022
H 0.264 -2.324 -0.628 0.039 0.004 0.023